Distorted molecules, calculated positions (Å) and forces (eV/Å, ±0.009). Atoms in the order of the SMILES, hydrogens last

**C=C[C@@H](N/C=C/CC(C)=O)SC**

Energy above the relaxed shape: 3.221 eV

C1: at (2.372, -1.163, 3.111); force (1.975, 5.269, 2.568)
C2: at (1.697, -1.695, 2.215); force (-5.602, -5.172, -4.418)
C3: at (0.586, -1.124, 1.362); force (1.461, 2.823, -2.489)
N4: at (0.637, 0.386, 1.313); force (1.714, -5.523, 3.278)
C5: at (-0.252, 1.132, 0.790); force (-4.498, 4.203, -4.828)
C6: at (-1.301, 0.809, -0.039); force (1.369, -0.310, 2.961)
C7: at (-2.240, 1.728, -0.629); force (-3.907, 0.663, 0.222)
C8: at (-2.262, 1.568, -2.111); force (3.525, 4.246, -0.294)
C9: at (-2.237, 0.311, -2.736); force (1.302, -4.142, 0.480)
O10: at (-1.986, 2.557, -2.798); force (-0.950, -0.132, 0.220)
S11: at (0.798, -1.690, -0.536); force (-0.760, -0.797, 1.989)
C12: at (2.380, -0.968, -0.867); force (-2.261, 5.445, 5.360)
H13: at (2.274, -0.059, 3.212); force (0.546, -0.910, 0.456)
H14: at (3.007, -1.746, 3.672); force (1.394, -0.726, 1.439)
H15: at (1.621, -2.823, 2.190); force (0.508, 1.220, -0.338)
H16: at (-0.429, -1.419, 1.584); force (-0.005, -0.260, 0.316)
H17: at (1.514, 0.788, 1.321); force (2.067, 0.438, 0.388)
H18: at (-0.026, 2.208, 0.721); force (0.262, -0.391, 0.540)
H19: at (-1.615, -0.178, 0.051); force (-0.452, -1.857, -0.480)
H20: at (-2.070, 2.789, -0.350); force (-0.169, -0.685, -0.412)
H21: at (-3.404, 1.456, -0.402); force (2.415, 0.596, 0.288)
H22: at (-1.451, -0.485, -2.433); force (-0.601, 1.924, -0.204)
H23: at (-3.068, -0.191, -2.374); force (-2.196, -1.338, 0.307)
H24: at (-2.264, 0.371, -3.775); force (-0.052, 0.232, -1.593)
H25: at (2.626, -1.382, -1.709); force (1.884, -1.645, -4.983)
H26: at (2.177, 0.229, -0.844); force (0.853, -2.690, -0.823)
H27: at (3.100, -1.118, -0.074); force (0.175, -0.479, 0.049)

**ClC/C=C\CCc1ccccc1**

Energy above the relaxed shape: 2.046 eV

Cl1: at (-0.947, 2.756, -2.608); force (0.119, 0.293, -0.190)
C2: at (-0.263, 1.427, -1.617); force (-4.725, -0.825, 0.545)
C3: at (-0.644, 0.114, -2.298); force (1.643, 4.162, 1.985)
C4: at (-1.360, -0.763, -1.719); force (-2.022, -1.960, 3.874)
C5: at (-1.953, -0.820, -0.285); force (-3.143, 1.225, -3.107)
C6: at (-1.157, -1.468, 0.729); force (1.880, -2.380, 1.420)
C7: at (0.071, -0.701, 0.970); force (3.571, 1.136, 0.863)
C8: at (0.080, 0.408, 1.885); force (0.419, -1.178, -0.800)
C9: at (1.170, 1.193, 2.198); force (3.741, -4.662, -5.966)
C10: at (2.441, 0.919, 1.418); force (-2.187, -0.125, 1.148)
C11: at (2.407, -0.217, 0.560); force (4.507, 1.075, -0.322)
C12: at (1.347, -1.034, 0.343); force (-3.714, 0.638, 0.980)
H13: at (0.719, 1.591, -1.514); force (3.613, 0.491, 0.171)
H14: at (-0.759, 1.566, -0.609); force (0.717, -0.422, -1.201)
H15: at (-0.256, 0.006, -3.230); force (0.843, -0.442, -2.624)
H16: at (-1.576, -1.642, -2.187); force (-0.391, -2.246, -1.670)
H17: at (-2.941, -1.412, -0.376); force (1.239, 1.141, 0.014)
H18: at (-2.201, 0.239, -0.039); force (-0.028, -0.846, 0.373)
H19: at (-1.704, -1.573, 1.675); force (-0.034, 0.032, -0.290)
H20: at (-0.800, -2.520, 0.452); force (-0.854, 1.199, 0.072)
H21: at (-0.816, 0.620, 2.389); force (-1.242, 0.207, 0.553)
H22: at (1.180, 1.998, 2.741); force (-0.419, 4.075, 3.276)
H23: at (3.367, 1.569, 1.526); force (-1.445, -1.077, -0.107)
H24: at (3.430, -0.513, 0.033); force (-2.257, 0.776, 1.053)
H25: at (1.374, -1.838, -0.367); force (0.166, -0.288, -0.047)